# Bond strengths of Cc1cnc(CNc2ccc3c(c2)CCC3)[nH]1, calculated (isolated molecules, 298.15 K, machine-learned potential, ±0.6 kcal/mol)

| bond | radicals formed | bond dissociation enthalpy (kcal/mol) |
| --- | --- | --- |
| C-C | [CH3] (methyl radical) + [c]1cnc(CNc2ccc3c(c2)CCC3)[nH]1 | 111.7 |
| C-C | Cc1cn[c][nH]1 + [CH2]Nc1ccc2c(c1)CCC2 | 101.7 |
| C-N | [CH2]c1ncc(C)[nH]1 + [NH]c1ccc2c(c1)CCC2 | 60.9 |
| C-N | Cc1cnc(C[NH])[nH]1 + [c]1ccc2c(c1)CCC2 | 100.3 |
| C-H | [CH2]c1cnc(CNc2ccc3c(c2)CCC3)[nH]1 + [H] (hydrogen atom) | 87.9 |
| C-H | Cc1[c]nc(CNc2ccc3c(c2)CCC3)[nH]1 + [H] (hydrogen atom) | 117.4 |
| C-H | Cc1cnc([CH]Nc2ccc3c(c2)CCC3)[nH]1 + [H] (hydrogen atom) | 84.0 |
| N-H | Cc1cnc(C[N]c2ccc3c(c2)CCC3)[nH]1 + [H] (hydrogen atom) | 88.1 |
| C-H | Cc1cnc(CNc2[c]cc3c(c2)CCC3)[nH]1 + [H] (hydrogen atom) | 112.8 |
| C-H | Cc1cnc(CNc2c[c]c3c(c2)CCC3)[nH]1 + [H] (hydrogen atom) | 112.2 |
| C-H | Cc1cnc(CNc2[c]c3c(cc2)CCC3)[nH]1 + [H] (hydrogen atom) | 112.6 |
| C-H | Cc1cnc(CNc2ccc3c(c2)[CH]CC3)[nH]1 + [H] (hydrogen atom) | 86.7 |
| C-H | Cc1cnc(CNc2ccc3c(c2)C[CH]C3)[nH]1 + [H] (hydrogen atom) | 97.0 |
| C-H | Cc1cnc(CNc2ccc3c(c2)CC[CH]3)[nH]1 + [H] (hydrogen atom) | 86.8 |
| N-H | CC1=CN=C(CNc2ccc3c(c2)CCC3)[N]1 + [H] (hydrogen atom) | 92.6 |